Geometry and vibrations (computed, isolated molecules, Å, at the energy minimum)

**O=C(O)C(CCO)C(=O)O, C5H8O5**

18
O=C(O)C(CCO)C(=O)O C5H8O5
H -0.2347 0.0758 1.8821
O -1.5450 -2.6880 -0.0256
H 0.8282 -0.8493 -0.4875
C -0.1172 0.5088 0.8912
H 0.1688 1.2732 -1.5269
C -0.6194 -1.9420 0.5530
C 1.2012 1.2455 0.8691
H 2.0163 0.5508 1.0788
C -0.9707 -0.2483 -1.3913
O -1.8868 -0.9001 -1.8451
H -1.8777 -2.2032 -0.8157
O -0.0824 -2.2585 1.5818
O -0.5905 0.8660 -1.9920
H 2.2608 2.1409 -0.5448
C -0.1898 -0.6385 -0.1432
H 1.2051 2.0363 1.6195
H -0.9331 1.2148 0.7313
O 1.3667 1.8156 -0.4347

Vibrational wavenumbers, cm⁻¹: 48, 73, 102, 173, 229, 245, 282, 305, 341, 409, 425, 481, 628, 657, 709, 768, 828, 860, 893, 907, 956, 983, 1067, 1101, 1114, 1203, 1238, 1239, 1284, 1293, 1322, 1375, 1396, 1445, 1452, 1481, 1498, 1531, 1778, 1834, 3033, 3041, 3062, 3096, 3129, 3357, 3474, 3868
Zero-point energy: 88.7 kcal/mol
Entropy at 298.15 K (vibrations below 60 cm^-1 counted as 60): 409.9 J/(mol K)
Rotational constants (GHz): 1.783, 1.116, 0.724

**COC(=O)c1cc(Br)cc(C=O)n1, C8H6BrNO3**

19
COC(=O)c1cc(Br)cc(C=O)n1 C8H6BrNO3
Br -3.8782 -0.6175 1.8648
H 1.1945 0.5312 -3.8736
C -1.7426 0.0104 0.1031
C 0.2439 -0.7102 1.8030
C -0.0456 0.6224 -1.5867
H 1.2605 2.1811 -3.2305
C -1.0717 -0.8449 2.2403
H 2.7042 1.1330 -3.1310
N 0.5947 -0.2493 0.6020
H -1.2747 -1.2266 3.2297
O -0.8874 0.9548 -2.3851
O 1.2247 -1.5292 3.8084
C 1.6220 1.1646 -3.1014
H 2.3700 -0.9399 2.2438
C -2.0736 -0.4723 1.3611
H -2.4892 0.3110 -0.6153
C -0.3917 0.1002 -0.2227
C 1.3772 -1.0917 2.6935
O 1.2630 0.6730 -1.8034

Vibrational wavenumbers, cm⁻¹: 32, 78, 106, 121, 132, 150, 160, 204, 234, 251, 312, 338, 374, 422, 513, 532, 546, 689, 718, 748, 802, 858, 915, 940, 943, 1006, 1022, 1026, 1113, 1177, 1186, 1221, 1249, 1280, 1350, 1376, 1441, 1461, 1486, 1498, 1506, 1601, 1614, 1764, 1779, 2991, 3069, 3152, 3188, 3222, 3232
Zero-point energy: 81.7 kcal/mol
Entropy at 298.15 K (vibrations below 60 cm^-1 counted as 60): 470.7 J/(mol K)
Rotational constants (GHz): 0.727, 0.349, 0.236

**C[Si](C)(C)c1ncsc1COc1ccc2[nH]cnc2c1CCO, C16H21N3O2SSi**

44
C[Si](C)(C)c1ncsc1COc1ccc2[nH]cnc2c1CCO C16H21N3O2SSi
C 1.7516 1.7943 -0.6968
H -1.0126 -0.3181 -2.7566
C -0.3368 -2.3536 0.9903
H 6.1387 2.8494 -0.6620
O 0.0677 1.1107 1.6917
H 1.8370 2.0433 2.0616
C -1.0126 -0.3706 -1.6650
O -0.2870 0.7346 -1.1319
H 0.4106 3.0768 2.2146
N 5.1145 1.2839 -1.6905
C -4.7233 0.1894 -0.7001
Si -2.1390 -1.9960 1.3250
C 3.1319 1.8439 -0.9037
N 4.0468 2.7438 -0.3718
C -2.3154 -1.1035 2.9466
H -0.4105 1.0339 0.8599
H -0.1822 -2.9438 0.0859
H 1.6713 3.6903 0.2384
H -0.5414 -1.3040 -1.3592
H -1.9970 -1.7451 3.7704
H -2.7838 -4.2385 2.1381
H -3.0068 -4.1257 0.3903
H -1.6965 -0.2053 2.9559
H 3.5892 -0.8000 -3.0426
H -4.1768 -3.3740 1.4775
C 3.0968 -0.0874 -2.3971
C 1.7235 -0.1470 -2.1960
C -2.3997 -0.3068 -1.1275
H -3.3537 -0.8182 3.1159
H 0.0922 3.0510 -0.2257
C 1.0715 0.7728 -1.3580
C -2.9145 -0.8920 0.0027
N -4.2543 -0.5940 0.2246
H 1.1613 -0.9174 -2.6998
H 5.8780 0.8440 -2.1681
C 0.8688 2.2821 1.6196
S -3.6016 0.6394 -1.9174
C 5.1957 2.3701 -0.8653
C 3.7833 0.9190 -1.7354
H 0.0524 -2.9387 1.8267
H 0.2579 -1.4406 0.9323
H -5.7419 0.5454 -0.7237
C -3.1172 -3.5843 1.3308
C 1.0639 2.7863 0.1954

Vibrational wavenumbers, cm⁻¹: 17, 40, 41, 47, 63, 64, 87, 100, 129, 139, 149, 161, 174, 178, 183, 192, 209, 212, 225, 242, 251, 261, 288, 304, 334, 357, 377, 388, 400, 424, 455, 478, 496, 548, 569, 611, 638, 643, 656, 667, 675, 687, 690, 703, 714, 741, 773, 783, 788, 795, 806, 809, 827, 859, 870, 871, 878, 878, 898, 922, 927, 946, 970, 1040, 1060, 1088, 1109, 1113, 1117, 1146, 1179, 1214, 1223, 1231, 1268, 1277, 1280, 1285, 1289, 1293, 1296, 1310, 1325, 1361, 1377, 1384, 1406, 1429, 1442, 1453, 1457, 1462, 1463, 1472, 1476, 1478, 1482, 1483, 1518, 1529, 1532, 1537, 1543, 1647, 1675, 3020, 3021, 3026, 3027, 3033, 3046, 3077, 3097, 3105, 3107, 3109, 3110, 3114, 3120, 3125, 3198, 3223, 3223, 3250, 3684, 3774
Zero-point energy: 219.9 kcal/mol
Entropy at 298.15 K (vibrations below 60 cm^-1 counted as 60): 685.7 J/(mol K)
Rotational constants (GHz): 0.411, 0.126, 0.119

**C[C@H](O)CCl, C3H7ClO**

12
C[C@H](O)CCl C3H7ClO
H -1.3029 -0.4277 0.5163
H 0.4491 -0.4766 2.0421
O 0.3150 0.3368 1.5470
H -0.9547 1.0850 -1.4208
H 0.0375 -1.2809 -1.3844
H -1.0149 2.0056 0.0886
H 1.5149 -0.6481 -0.6103
H 0.5405 1.6900 -0.6834
C -0.4445 1.2733 -0.4773
C 0.5080 -1.0197 -0.4409
Cl 0.6641 -2.5355 0.4977
C -0.3120 -0.0022 0.3256

Vibrational wavenumbers, cm⁻¹: 128, 212, 226, 337, 397, 460, 470, 762, 856, 912, 964, 1074, 1095, 1182, 1228, 1288, 1293, 1399, 1403, 1439, 1477, 1494, 1509, 3014, 3049, 3090, 3128, 3142, 3160, 3806
Zero-point energy: 62.9 kcal/mol
Entropy at 298.15 K (vibrations below 60 cm^-1 counted as 60): 325.4 J/(mol K)
Rotational constants (GHz): 8.565, 2.218, 1.874

**FC[C@H]1C=C(C2CCC2)C1, C9H13F**

23
FC[C@H]1C=C(C2CCC2)C1 C9H13F
H -2.0755 3.2737 -0.2262
H 0.8300 -1.0264 -1.3614
H -3.0190 1.0266 0.3923
C -2.1436 1.0886 -0.2500
H 0.5980 -2.9989 0.9238
H -2.1003 2.6553 -1.8877
H -2.2031 0.3142 -1.0152
C 1.0196 -2.0360 0.6323
C -1.7722 2.4509 -0.8718
H -0.7963 1.5521 1.4027
H 3.0299 -2.4773 1.2804
C -0.0254 -0.2171 0.5325
C -0.2899 2.0861 -0.6486
C 0.6395 -0.8584 1.5083
H 2.9106 -1.2368 0.0102
H 0.8409 -0.6259 2.5455
H 0.4008 2.8662 -0.3372
C -0.7487 1.0653 0.4272
F 2.7246 -3.1487 -0.5870
H 0.1206 1.5658 -1.5142
C 0.2263 -1.3060 -0.4970
H -0.6611 -1.8379 -0.8388
C 2.4943 -2.1752 0.3798

Vibrational wavenumbers, cm⁻¹: 45, 65, 90, 133, 188, 228, 268, 350, 450, 496, 502, 551, 706, 781, 807, 841, 855, 915, 926, 939, 949, 950, 985, 1015, 1032, 1049, 1064, 1094, 1120, 1175, 1206, 1208, 1213, 1235, 1247, 1256, 1258, 1271, 1274, 1283, 1320, 1353, 1365, 1423, 1478, 1482, 1492, 1516, 1518, 1679, 3045, 3051, 3057, 3058, 3064, 3066, 3069, 3101, 3107, 3118, 3122, 3135, 3189
Zero-point energy: 125.6 kcal/mol
Entropy at 298.15 K (vibrations below 60 cm^-1 counted as 60): 411.6 J/(mol K)
Rotational constants (GHz): 3.674, 0.577, 0.560

**FC(F)(F)[C@H]1CN[C@H]2CNO[C@H]2C1, C7H11F3N2O**

24
FC(F)(F)[C@H]1CN[C@H]2CNO[C@H]2C1 C7H11F3N2O
H -1.2254 -0.5316 -1.1222
H -0.8212 1.7525 0.8316
C 1.4618 2.0420 -1.0552
N 0.2801 2.8503 -1.3571
F -0.7223 -3.2966 1.7522
H -0.5952 -0.7122 1.8584
F -2.5767 -2.2442 1.4393
H -2.3145 -0.0149 0.1581
H 0.9497 -2.3440 -0.1157
H 1.4265 1.1401 0.9412
C -0.5823 -1.1291 0.8489
C -0.5181 1.1658 -0.0455
H 1.0975 -0.5161 -1.4229
O -0.7968 1.9181 -1.2260
C 1.0129 0.9678 -0.0542
C 0.8821 -1.3905 0.4056
H 1.5167 -1.4601 1.2887
C -1.3447 -2.4234 0.9469
H 1.8002 1.5622 -1.9727
N 1.4195 -0.3603 -0.4754
H 2.2587 2.6809 -0.6819
H 0.1398 3.5133 -0.5952
F -1.4813 -3.0196 -0.2458
C -1.2667 -0.1504 -0.1011

Vibrational wavenumbers, cm⁻¹: 44, 69, 107, 140, 212, 246, 287, 305, 313, 398, 427, 453, 520, 566, 594, 609, 679, 694, 721, 773, 821, 882, 894, 911, 939, 960, 996, 1024, 1033, 1074, 1088, 1118, 1125, 1147, 1174, 1193, 1213, 1221, 1273, 1285, 1298, 1305, 1315, 1336, 1350, 1363, 1379, 1384, 1401, 1434, 1468, 1496, 1500, 1509, 1511, 2980, 3052, 3055, 3061, 3069, 3069, 3117, 3125, 3132, 3408, 3516
Zero-point energy: 121.7 kcal/mol
Entropy at 298.15 K (vibrations below 60 cm^-1 counted as 60): 432.9 J/(mol K)
Rotational constants (GHz): 1.913, 0.450, 0.403